Distorted molecules, computed positions (Å) and forces (eV/Å, ±0.009). Atoms in the order of the SMILES, hydrogens last

C=C(CO/C=C/C1CC1)c1ccncc1

Energy above the relaxed shape: 6.744 eV

C1: at (-3.093, 0.905, -1.403); force (-2.070, 3.631, -1.274)
C2: at (-2.047, 0.278, -1.030); force (2.544, -4.875, 2.887)
C3: at (-0.761, 0.916, -0.651); force (3.394, -10.806, 1.241)
O4: at (-0.159, 0.532, 0.724); force (-8.682, -2.438, -4.109)
C5: at (0.922, 1.047, 1.078); force (-2.853, -4.027, 5.693)
C6: at (1.612, 1.736, 0.378); force (11.100, 6.795, -2.575)
C7: at (3.045, 2.150, 1.008); force (-0.700, 1.506, -1.501)
C8: at (4.358, 1.449, 0.524); force (-3.685, 2.788, 4.974)
C9: at (3.784, 1.432, 2.099); force (-1.859, -1.828, -6.138)
C10: at (-2.134, -1.199, -0.806); force (-2.127, -2.618, -0.179)
C11: at (-1.155, -2.156, -0.913); force (5.953, 14.396, -2.021)
C12: at (-1.255, -3.371, -0.814); force (2.762, -12.021, 0.420)
N13: at (-2.351, -4.032, -0.637); force (-3.678, -0.882, 2.563)
C14: at (-3.433, -3.234, -0.252); force (5.739, -1.630, -3.352)
C15: at (-3.322, -1.940, -0.528); force (1.101, 3.536, 0.570)
H16: at (-4.024, 0.440, -1.744); force (0.509, 0.445, 0.237)
H17: at (-2.883, 1.998, -1.408); force (-1.230, -0.609, -0.384)
H18: at (-0.849, 1.798, -0.811); force (-0.892, 11.233, -0.638)
H19: at (0.003, 0.640, -1.438); force (-0.445, -0.282, 0.943)
H20: at (1.035, 0.692, 2.082); force (1.184, 0.373, 0.603)
H21: at (1.572, 2.100, -0.604); force (-0.777, 0.069, -1.061)
H22: at (3.128, 3.296, 1.108); force (0.038, -1.851, -0.422)
H23: at (5.119, 2.112, 0.380); force (2.117, 1.109, -0.660)
H24: at (4.266, 0.538, 0.117); force (-0.053, -2.822, -1.656)
H25: at (4.184, 2.037, 2.778); force (1.714, 1.627, 2.952)
H26: at (3.293, 0.491, 2.205); force (0.365, -0.563, 1.212)
H27: at (-0.146, -1.566, -1.187); force (-1.561, -2.170, 0.772)
H28: at (-0.341, -4.105, -0.833); force (-1.435, 1.742, -0.472)
H29: at (-4.313, -3.679, -0.159); force (-3.515, -1.892, 0.891)
H30: at (-4.166, -1.420, -0.360); force (-2.959, 2.064, 0.484)

COCC(=C=O)Cc1ccccc1

Energy above the relaxed shape: 2.418 eV

C1: at (-2.061, 2.499, -1.557); force (-1.939, 0.564, 0.934)
O2: at (-0.843, 2.178, -1.011); force (1.886, 0.646, -0.231)
C3: at (-0.767, 1.697, 0.279); force (-4.900, -2.401, -0.477)
C4: at (-1.557, 0.229, 0.237); force (6.081, 1.059, -3.552)
C5: at (-2.573, -0.024, 0.904); force (-4.085, 0.436, 2.551)
O6: at (-3.577, -0.059, 1.510); force (0.053, -0.546, 0.123)
C7: at (-0.890, -0.844, -0.663); force (1.516, 0.296, 4.750)
C8: at (0.547, -1.077, -0.016); force (-0.846, 1.185, -2.423)
C9: at (0.724, -1.733, 1.149); force (0.128, -4.395, 2.217)
C10: at (2.013, -2.115, 1.646); force (1.888, 3.364, -2.829)
C11: at (3.182, -1.511, 0.991); force (-3.265, -0.567, -0.892)
C12: at (2.963, -0.723, -0.244); force (2.937, -0.669, 3.963)
C13: at (1.674, -0.519, -0.670); force (0.355, -0.686, 1.112)
H14: at (-2.725, 3.221, -0.960); force (1.178, -0.826, -0.493)
H15: at (-2.660, 1.635, -1.769); force (-0.446, -0.794, 0.316)
H16: at (-1.874, 2.893, -2.514); force (0.383, 0.942, -1.004)
H17: at (-1.553, 2.177, 0.904); force (1.542, 0.731, 0.322)
H18: at (0.263, 1.590, 0.527); force (0.387, 0.080, 0.694)
H19: at (-1.505, -1.711, -0.575); force (-0.100, -0.865, -0.383)
H20: at (-0.710, -0.538, -1.619); force (-0.067, 0.907, -2.589)
H21: at (-0.088, -2.432, 1.560); force (0.675, 1.730, -0.435)
H22: at (2.210, -2.706, 2.498); force (-0.350, -0.630, 0.772)
H23: at (4.160, -1.758, 1.370); force (0.184, 0.216, -0.111)
H24: at (3.955, -0.174, -0.506); force (-2.296, -0.905, -0.517)
H25: at (1.628, 0.107, -1.488); force (-0.903, 1.126, -1.818)

CC(=O)/C=C\[SiH3]

Energy above the relaxed shape: 0.872 eV

C1: at (-1.574, 1.751, -0.095); force (-5.367, 0.517, 1.596)
C2: at (-0.804, 0.586, 0.108); force (4.710, -0.513, -0.486)
O3: at (-1.044, -0.343, 0.838); force (-0.613, -0.625, 0.150)
C4: at (0.610, 0.644, -0.573); force (-2.158, -4.372, 2.394)
C5: at (1.364, -0.484, -0.465); force (-0.479, 2.765, -0.869)
Si6: at (0.945, -1.945, 0.497); force (1.113, -2.633, -0.786)
H7: at (-1.151, 2.665, 0.235); force (0.865, 0.692, 0.077)
H8: at (-1.908, 1.823, -1.116); force (0.069, 0.211, -0.490)
H9: at (-2.552, 1.612, 0.561); force (1.736, 0.418, -1.374)
H10: at (0.861, 1.441, -1.135); force (0.841, 2.640, -1.716)
H11: at (2.301, -0.403, -0.981); force (0.489, -0.335, -0.110)
H12: at (-0.164, -2.797, 0.018); force (-0.061, 0.274, -0.026)
H13: at (0.957, -1.794, 1.887); force (-0.202, 0.390, 1.564)
H14: at (2.219, -2.836, 0.273); force (-0.945, 0.572, 0.077)